**Enthalpies of homolysis of COc1conc1F, computed (gas phase, 298.15 K, ±1.9 kJ/mol)**

bond: radicals formed; enthalpy of homolysis (kJ/mol)
C-O: methyl radical, [CH3] + [O]c1conc1F; 264
C-H: [CH2]Oc1conc1F + hydrogen atom, [H]; 414
C-O: methoxy radical, C[O] + Fc1[c]con1; 438
C-H: COc1[c]onc1F + hydrogen atom, [H]; 501
C-F: COc1[c]noc1 + fluorine atom, [F]; 530